Computed bond strengths of OCC1OC1c1ccc(C(F)(F)F)cc1 (gas phase, 298.15 K, from a machine-learned potential, ±0.6 kcal/mol)

| bond | radicals formed | bond dissociation enthalpy (kcal/mol) |
| --- | --- | --- |
| C-O | [OH] + [CH2]C1OC1c1ccc(C(F)(F)F)cc1 | 92.5 |
| C-C | [CH2]O + FC(F)(F)c1ccc(C2[CH]O2)cc1 | 94.3 |
| C-C | OCC1[CH]O1 + FC(F)(F)c1cc[c]cc1 | 111.0 |
| C-C | OCC1OC1c1cc[c]cc1 + F[C](F)F | 110.7 |
| C-F | OCC1OC1c1ccc([C](F)F)cc1 + [F] | 119.0 |
| O-H | [O]CC1OC1c1ccc(C(F)(F)F)cc1 + [H] | 107.5 |
| C-H | O[CH]C1OC1c1ccc(C(F)(F)F)cc1 + [H] | 92.0 |
| C-H | OC[C]1OC1c1ccc(C(F)(F)F)cc1 + [H] | 103.8 |
| C-H | OCC1O[C]1c1ccc(C(F)(F)F)cc1 + [H] | 97.1 |
| C-H | OCC1OC1c1[c]cc(C(F)(F)F)cc1 + [H] | 113.7 |
| C-H | OCC1OC1c1c[c]c(C(F)(F)F)cc1 + [H] | 114.2 |